Computed enthalpies of isomers (gas phase, 298.15 K)

**C6H13NO (±0.18 kcal/mol)**

| isomer | ΔH relative to the lowest isomer listed (kcal/mol) |
| --- | --- |
| N[C@@H]1CCCC[C@H]1O | 0.0 |
| N[C@@H]1CCCC[C@@H]1O | 0.3 |

**C7H8N2O2 (±0.2 kcal/mol)**

| isomer | ΔH relative to the lowest isomer listed (kcal/mol) |
| --- | --- |
| N/C=N\C(=O)Cc1ccco1 | 0.0 |
| N/C=N/C(=O)Cc1ccco1 | 1.3 |

**C8H16O2 (±0.5 kcal/mol)**

| isomer | ΔH relative to the lowest isomer listed (kcal/mol) |
| --- | --- |
| CCO[C@@H]1CC[C@H](CO)C1 | 0.0 |
| COC(CC1CCC1)OC | 27.4 |

**C13H14 (±0.6 kcal/mol)**

| isomer | ΔH relative to the lowest isomer listed (kcal/mol) |
| --- | --- |
| 1-isopropylnaphthalene (CC(C)c1cccc2ccccc12) | 0.0 |
| C1=C(c2ccccc2)[C@@H]2CC[C@H]1C2 | 22.4 |
| C1=CC(Cc2ccccc2)C=CC1 | 28.0 |
| C/C=C/C=C/C=C/c1ccccc1 | 35.7 |
| C=CC/C=C/c1cccc(C=C)c1 | 45.8 |
| C=C(C)CC#CCc1ccccc1 | 58.1 |
| C=CC[C@@H](C#CC)c1ccccc1 | 59.4 |
| C#Cc1cccc(CCC2CC2)c1 | 65.9 |
| C#C[C@@H](c1ccccc1)C1CCC1 | 66.6 |
| C#CCCc1cccc(C2CC2)c1 | 66.7 |
| C#CCc1cccc(C2CCC2)c1 | 66.9 |
| C=CC[C@@H]1C=C1Cc1ccccc1 | 79.7 |